Conformers (computed, isolated molecules, atoms numbered as in the SMILES, hydrogens last, machine-learned potential, ±0.1 kcal/mol)

CC(C)(C)[C@H]1CO[C@]23CC[C@]2(OC(F)(F)F)CC[C@@H](CCO)[C@@H]3C1:

conformer: shape | energy above the lowest (kcal/mol)
1: C1-C2-C5-C6 56°; C10-C11-O12-C13 -59°; C11-O12-C13-F14 91°; C18-C19-C20-C21 -58°; C19-C20-C21-O22 -168°; C2 on C5 equatorial; C9 on C8 axial; C11 on C8 equatorial; C19 on C23 axial; O7 on C8 axial; C9 on C8 equatorial; C10 on C11 equatorial; O12 on C11 axial; C20 on C19 equatorial; C24 on C23 equatorial | 0.00
2: C1-C2-C5-C6 172°; C10-C11-O12-C13 -60°; C11-O12-C13-F14 -31°; C18-C19-C20-C21 -67°; C19-C20-C21-O22 73°; C2 on C5 equatorial; C9 on C8 axial; C11 on C8 equatorial; C19 on C23 axial; O7 on C8 axial; C9 on C8 equatorial; C10 on C11 equatorial; O12 on C11 axial; C20 on C19 equatorial; C24 on C23 equatorial | 0.99
3: C1-C2-C5-C6 172°; C10-C11-O12-C13 -85°; C11-O12-C13-F14 151°; C18-C19-C20-C21 -136°; C19-C20-C21-O22 65°; C2 on C5 equatorial; C9 on C8 axial; C11 on C8 equatorial; C19 on C23 axial; O7 on C8 axial; C9 on C8 equatorial; C10 on C11 equatorial; O12 on C11 axial; C20 on C19 equatorial; C24 on C23 equatorial | 1.44
4: C1-C2-C5-C6 -68°; C10-C11-O12-C13 -85°; C11-O12-C13-F14 34°; C18-C19-C20-C21 -129°; C19-C20-C21-O22 177°; C2 on C5 equatorial; C9 on C8 axial; C11 on C8 equatorial; C19 on C23 axial; O7 on C8 axial; C9 on C8 equatorial; C10 on C11 equatorial; O12 on C11 axial; C20 on C19 equatorial; C24 on C23 equatorial | 1.54
5: C1-C2-C5-C6 54°; C10-C11-O12-C13 -85°; C11-O12-C13-F14 33°; C18-C19-C20-C21 57°; C19-C20-C21-O22 -93°; C2 on C5 equatorial; C9 on C8 axial; C11 on C8 equatorial; C19 on C23 axial; O7 on C8 axial; C9 on C8 equatorial; C10 on C11 equatorial; O12 on C11 axial; C20 on C19 equatorial; C24 on C23 equatorial | 2.22

CC(C)(C)[C@H]1CO[C@@]23CC[C@]2(OC(F)(F)F)CC[C@H](CCO)[C@@H]3C1:

1: C1-C2-C5-C6 58°; C10-C11-O12-C13 -77°; C11-O12-C13-F14 41°; C18-C19-C20-C21 55°; C19-C20-C21-O22 57° | 0.00
2: C1-C2-C5-C6 64°; C10-C11-O12-C13 -31°; C11-O12-C13-F14 -45°; C18-C19-C20-C21 57°; C19-C20-C21-O22 170° | 0.61
3: C1-C2-C5-C6 65°; C10-C11-O12-C13 -31°; C11-O12-C13-F14 77°; C18-C19-C20-C21 59°; C19-C20-C21-O22 169° | 1.07
4: C1-C2-C5-C6 63°; C10-C11-O12-C13 174°; C11-O12-C13-F14 -167°; C18-C19-C20-C21 133°; C19-C20-C21-O22 -61° | 1.95
5: C1-C2-C5-C6 -57°; C10-C11-O12-C13 174°; C11-O12-C13-F14 -46°; C18-C19-C20-C21 59°; C19-C20-C21-O22 -80° | 2.08

CC(C)(C)[C@H]1CO[C@]23NCOC[C@H]2CCCCC[C@H]13:

1: C1-C2-C5-C6 57°; O7 on C8 axial; C19 on C8 equatorial; C14 on C13 axial | 0.00
2: C1-C2-C5-C6 -64°; O7 on C8 axial; C19 on C8 equatorial; C14 on C13 axial | 0.36
3: C1-C2-C5-C6 -62°; O7 on C8 axial; C19 on C8 equatorial; C14 on C13 axial | 1.77
4: C1-C2-C5-C6 -63° | 6.63
5: C1-C2-C5-C6 67° | 7.04

CC(C)(C)[C@H]1CO[C@]23NCOC[C@@H]2CCCCC[C@H]13:

1: C1-C2-C5-C6 174°; O7 on C8 axial; C19 on C8 equatorial; C14 on C13 equatorial | 0.00
2: C1-C2-C5-C6 57°; O7 on C8 axial; C19 on C8 equatorial; C14 on C13 equatorial | 3.65
3: C1-C2-C5-C6 57°; O7 on C8 axial; C19 on C8 equatorial; C14 on C13 equatorial | 4.91

CC(C)(C)[C@H]1CO[C@]23NCOC[C@@H]2CCCCC[C@@H]13:

1: C1-C2-C5-C6 171°; O7 on C8 axial; C19 on C8 equatorial; C14 on C13 equatorial | 0.00
2: C1-C2-C5-C6 48°; O7 on C8 axial; C19 on C8 equatorial; C14 on C13 equatorial | 2.52
3: C1-C2-C5-C6 164°; O7 on C8 axial; C19 on C8 equatorial; C14 on C13 equatorial | 4.81
4: C1-C2-C5-C6 -69°; O7 on C8 axial; C19 on C8 equatorial; C14 on C13 equatorial | 6.40

CC(C)(C)[C@H]1CO[C@@]23NCOC[C@H]2CCCCC[C@@H]13:

1: C1-C2-C5-C6 -49°; O7 on C8 axial; C19 on C8 equatorial; C14 on C13 equatorial | 0.00
2: C1-C2-C5-C6 178°; O7 on C8 axial; C19 on C8 equatorial; C14 on C13 equatorial | 3.37